Computed bond lengths and angles (isolated molecules, atoms numbered as in the SMILES, hydrogens last):

C=C[C@@H](OC/C=C\C#CC)C(C)(C)C:

| bond | length (Å) |
| --- | --- |
| C1=C2 | 1.332 |
| C2-C3 | 1.500 |
| C3-O4 | 1.429 |
| O4-C5 | 1.422 |
| C5-C6 | 1.496 |
| C6=C7 | 1.342 |
| C7-C8 | 1.427 |
| C8#C9 | 1.209 |
| C9-C10 | 1.459 |
| C3-C11 | 1.538 |
| C11-C12 | 1.528 |
| C11-C13 | 1.527 |
| C11-C14 | 1.527 |

| angle | value (degrees) |
| --- | --- |
| C1-C2-C3 | 123.6 |
| C2-C3-O4 | 109.1 |
| C2-C3-C11 | 114.5 |
| O4-C3-C11 | 107.6 |
| C3-O4-C5 | 112.9 |
| O4-C5-C6 | 111.1 |
| C5-C6-C7 | 124.8 |
| C6-C7-C8 | 124.1 |
| C7-C8-C9 | 178.9 |
| C8-C9-C10 | 178.7 |
| C3-C11-C12 | 108.4 |
| C3-C11-C13 | 109.0 |
| C3-C11-C14 | 111.1 |
| C12-C11-C13 | 109.1 |

C=CC[C@@H](N)Cc1ccccc1:

| bond | length (Å) |
| --- | --- |
| C1=C2 | 1.333 |
| C2-C3 | 1.496 |
| C3-C4 | 1.527 |
| C4-N5 | 1.458 |
| C4-C6 | 1.529 |
| C6-C7 | 1.503 |
| C7:C8 | 1.395 |
| C8:C9 | 1.392 |
| C9:C10 | 1.390 |
| C10:C11 | 1.391 |
| C11:C12 | 1.390 |
| C12:C7 | 1.396 |

| angle | value (degrees) |
| --- | --- |
| C1-C2-C3 | 124.6 |
| C2-C3-C4 | 112.1 |
| C3-C4-N5 | 108.7 |
| C3-C4-C6 | 110.7 |
| N5-C4-C6 | 109.1 |
| C4-C6-C7 | 112.3 |
| C6-C7-C8 | 121.1 |
| C6-C7-C12 | 120.4 |
| C8-C7-C12 | 118.5 |
| C7-C8-C9 | 120.8 |
| C8-C9-C10 | 120.1 |
| C9-C10-C11 | 119.6 |
| C10-C11-C12 | 120.1 |
| C11-C12-C7 | 120.9 |

COC(=O)c1ccc(O)nn1:

| bond | length (Å) |
| --- | --- |
| C1-O2 | 1.433 |
| O2-C3 | 1.327 |
| C3=O4 | 1.208 |
| C3-C5 | 1.495 |
| C5:C6 | 1.403 |
| C6:C7 | 1.368 |
| C7:C8 | 1.400 |
| C8-O9 | 1.340 |
| C8:N10 | 1.323 |
| N10:N11 | 1.331 |
| N11:C5 | 1.325 |

| angle | value (degrees) |
| --- | --- |
| C1-O2-C3 | 114.2 |
| O2-C3-O4 | 124.5 |
| O2-C3-C5 | 113.4 |
| O4-C3-C5 | 122.0 |
| C3-C5-C6 | 118.1 |
| C3-C5-N11 | 118.4 |
| C6-C5-N11 | 123.5 |
| C5-C6-C7 | 117.6 |
| C6-C7-C8 | 115.9 |
| C7-C8-O9 | 118.9 |
| C7-C8-N10 | 124.3 |
| O9-C8-N10 | 116.8 |
| C8-N10-N11 | 119.6 |
| N10-N11-C5 | 119.1 |

CN(C)[SiH2]Cc1ccc(C#N)cc1:

| bond | length (Å) |
| --- | --- |
| C1-N2 | 1.450 |
| N2-C3 | 1.448 |
| N2-Si4 | 1.704 |
| Si4-C5 | 1.890 |
| C5-C6 | 1.496 |
| C6:C7 | 1.398 |
| C7:C8 | 1.386 |
| C8:C9 | 1.396 |
| C9-C10 | 1.433 |
| C10#N11 | 1.158 |
| C9:C12 | 1.396 |
| C12:C13 | 1.386 |
| C13:C6 | 1.398 |

| angle | value (degrees) |
| --- | --- |
| C1-N2-C3 | 113.3 |
| C1-N2-Si4 | 122.4 |
| C3-N2-Si4 | 121.6 |
| N2-Si4-C5 | 114.6 |
| Si4-C5-C6 | 109.9 |
| C5-C6-C7 | 120.9 |
| C5-C6-C13 | 120.7 |
| C7-C6-C13 | 118.3 |
| C6-C7-C8 | 121.1 |
| C7-C8-C9 | 119.8 |
| C8-C9-C10 | 120.1 |
| C8-C9-C12 | 119.8 |
| C10-C9-C12 | 120.1 |
| C9-C10-N11 | 180.0 |

O=[N+]([O-])c1ccc(C/C(Br)=N\O)cc1:

| bond | length (Å) |
| --- | --- |
| O1=N2 | 1.222 |
| N2-O3 | 1.222 |
| N2-C4 | 1.468 |
| C4:C5 | 1.387 |
| C5:C6 | 1.386 |
| C6:C7 | 1.397 |
| C7-C8 | 1.509 |
| C8-C9 | 1.499 |
| C9-Br10 | 1.884 |
| C9=N11 | 1.271 |
| N11-O12 | 1.407 |
| C7:C13 | 1.393 |
| C13:C14 | 1.389 |
| C14:C4 | 1.384 |

| angle | value (degrees) |
| --- | --- |
| O1-N2-O3 | 124.8 |
| O1-N2-C4 | 117.6 |
| O3-N2-C4 | 117.6 |
| N2-C4-C5 | 118.8 |
| N2-C4-C14 | 118.8 |
| C5-C4-C14 | 122.4 |
| C4-C5-C6 | 118.5 |
| C5-C6-C7 | 120.6 |
| C6-C7-C8 | 119.6 |
| C6-C7-C13 | 119.5 |
| C8-C7-C13 | 120.9 |
| C7-C8-C9 | 110.9 |
| C8-C9-Br10 | 116.6 |
| C8-C9-N11 | 128.2 |

C[C@@H](COB(O)[C@@]1(C)CCCS[C@H]1P(C)C)OC(F)(F)F:

| bond | length (Å) |
| --- | --- |
| C1-C2 | 1.510 |
| C2-C3 | 1.517 |
| C3-O4 | 1.411 |
| O4-B5 | 1.373 |
| B5-O6 | 1.360 |
| B5-C7 | 1.586 |
| C7-C8 | 1.541 |
| C7-C9 | 1.541 |
| C9-C10 | 1.524 |
| C10-C11 | 1.518 |
| C11-S12 | 1.807 |
| S12-C13 | 1.814 |
| C13-P14 | 1.876 |
| P14-C15 | 1.840 |
| P14-C16 | 1.839 |
| C2-O17 | 1.461 |
| O17-C18 | 1.339 |
| C18-F19 | 1.320 |
| C18-F20 | 1.339 |
| C18-F21 | 1.336 |
| C13-C7 | 1.545 |

| angle | value (degrees) |
| --- | --- |
| C1-C2-C3 | 113.6 |
| C1-C2-O17 | 109.2 |
| C3-C2-O17 | 107.3 |
| C2-C3-O4 | 113.7 |
| C3-O4-B5 | 124.0 |
| O4-B5-O6 | 123.4 |
| O4-B5-C7 | 116.8 |
| O6-B5-C7 | 119.6 |
| B5-C7-C8 | 106.8 |
| B5-C7-C9 | 111.5 |
| B5-C7-C13 | 113.1 |
| C8-C7-C9 | 106.7 |
| C8-C7-C13 | 109.6 |
| C9-C7-C13 | 108.9 |